# Calculated vibrations (gas phase, harmonic)

## CC(C)(C)C(F)(F)CNc1ncn[nH]1, C8H14F2N4

Harmonic vibrations (cm^-1): 30, 39, 53, 70, 176, 207, 211, 239, 244, 262, 277, 315, 331, 342, 349, 377, 412, 424, 500, 509, 527, 588, 594, 673, 736, 752, 799, 850, 903, 942, 960, 961, 971, 973, 1030, 1040, 1050, 1101, 1102, 1141, 1159, 1211, 1230, 1267, 1277, 1288, 1302, 1320, 1325, 1404, 1407, 1411, 1436, 1448, 1483, 1490, 1493, 1498, 1500, 1515, 1516, 1534, 1589, 1640, 3041, 3043, 3048, 3093, 3114, 3118, 3124, 3127, 3132, 3138, 3164, 3272, 3603, 3687
Zero-point energy: 145.1 kcal/mol
Entropy at 298.15 K (vibrations below 60 cm^-1 counted as 60): 492.9 J/(mol K)
Rotational constants (GHz): 1.595, 0.378, 0.360

## CC(C)(C)C(F)(F)c1ccc(CNC(F)F)c(Br)c1, C13H16BrF4N

Harmonic vibrations (cm^-1): 27, 30, 33, 45, 61, 94, 113, 126, 149, 194, 204, 217, 234, 246, 270, 277, 279, 297, 338, 347, 358, 370, 404, 425, 448, 448, 490, 520, 538, 557, 599, 620, 651, 674, 704, 762, 790, 824, 852, 873, 913, 959, 961, 972, 976, 987, 1013, 1028, 1039, 1062, 1068, 1110, 1122, 1130, 1145, 1171, 1203, 1242, 1253, 1273, 1282, 1295, 1305, 1323, 1338, 1369, 1382, 1404, 1404, 1420, 1434, 1436, 1488, 1498, 1500, 1513, 1513, 1515, 1521, 1533, 1535, 1608, 1657, 3029, 3039, 3041, 3048, 3087, 3115, 3116, 3118, 3123, 3124, 3126, 3139, 3184, 3214, 3218, 3517
Zero-point energy: 172.4 kcal/mol
Entropy at 298.15 K (vibrations below 60 cm^-1 counted as 60): 602.5 J/(mol K)
Rotational constants (GHz): 0.551, 0.138, 0.125

## CC(C)(C)C(F)(F)c1cccn1COc1ccnc2ccccc12, C19H20F2N2O

Harmonic vibrations (cm^-1): 19, 31, 36, 54, 70, 99, 113, 130, 161, 177, 211, 220, 230, 248, 268, 282, 292, 301, 315, 325, 342, 357, 377, 402, 428, 434, 459, 475, 490, 514, 537, 540, 576, 604, 615, 630, 640, 657, 675, 724, 741, 766, 780, 797, 823, 825, 839, 843, 872, 886, 893, 898, 959, 961, 972, 976, 982, 984, 1004, 1025, 1034, 1039, 1041, 1067, 1082, 1089, 1096, 1116, 1129, 1140, 1166, 1182, 1219, 1242, 1257, 1272, 1274, 1283, 1288, 1308, 1314, 1328, 1352, 1401, 1404, 1409, 1414, 1428, 1432, 1450, 1463, 1474, 1487, 1500, 1500, 1503, 1509, 1511, 1514, 1533, 1538, 1549, 1590, 1618, 1644, 1669, 3035, 3043, 3048, 3092, 3114, 3118, 3119, 3124, 3130, 3138, 3164, 3166, 3185, 3198, 3211, 3215, 3240, 3253, 3264, 3276
Zero-point energy: 224.3 kcal/mol
Entropy at 298.15 K (vibrations below 60 cm^-1 counted as 60): 620.9 J/(mol K)
Rotational constants (GHz): 0.590, 0.127, 0.122

## CC(C)(C)[C@H](F)Oc1nnc(F)s1, C7H10F2N2OS

Harmonic vibrations (cm^-1): 34, 41, 72, 112, 166, 200, 213, 244, 253, 270, 275, 339, 346, 385, 403, 426, 470, 532, 553, 568, 599, 644, 720, 747, 772, 836, 944, 961, 961, 971, 1021, 1064, 1070, 1110, 1129, 1256, 1268, 1274, 1301, 1321, 1396, 1403, 1406, 1410, 1440, 1487, 1497, 1497, 1511, 1514, 1534, 1546, 1604, 3034, 3037, 3044, 3104, 3108, 3113, 3120, 3126, 3131, 3132
Zero-point energy: 108.7 kcal/mol
Entropy at 298.15 K (vibrations below 60 cm^-1 counted as 60): 475.6 J/(mol K)
Rotational constants (GHz): 1.882, 0.338, 0.321

## CC(C)(C)[C@H](F)c1cnc(Cl)s1, C8H11ClFNS

Harmonic vibrations (cm^-1): 18, 64, 69, 139, 172, 217, 241, 263, 275, 283, 289, 317, 344, 376, 388, 452, 486, 562, 570, 607, 672, 716, 781, 791, 873, 931, 957, 958, 967, 1034, 1053, 1070, 1076, 1189, 1224, 1230, 1265, 1291, 1301, 1355, 1375, 1404, 1405, 1433, 1465, 1487, 1494, 1496, 1512, 1514, 1529, 1572, 3029, 3034, 3038, 3045, 3103, 3108, 3113, 3120, 3122, 3132, 3224
Zero-point energy: 112.4 kcal/mol
Entropy at 298.15 K (vibrations below 60 cm^-1 counted as 60): 466.8 J/(mol K)
Rotational constants (GHz): 1.693, 0.378, 0.363

## CC(C)(C)[C@](N)(C[C@H]1CC[C@H]2CCC[C@H]2NC1)[C@]1(CCO)C[C@@H]1F, C20H37FN2O

Harmonic vibrations (cm^-1): 27, 36, 48, 63, 76, 83, 110, 137, 146, 159, 174, 175, 213, 231, 235, 247, 262, 267, 272, 280, 289, 304, 314, 328, 330, 335, 352, 369, 383, 385, 394, 404, 431, 434, 443, 461, 485, 500, 506, 541, 562, 570, 584, 601, 631, 676, 716, 762, 780, 787, 810, 832, 855, 867, 873, 886, 898, 913, 924, 931, 939, 945, 948, 951, 962, 972, 992, 1003, 1014, 1024, 1034, 1038, 1045, 1056, 1067, 1071, 1073, 1083, 1088, 1102, 1116, 1122, 1132, 1148, 1168, 1173, 1178, 1194, 1214, 1224, 1230, 1236, 1244, 1249, 1252, 1252, 1264, 1274, 1283, 1287, 1305, 1310, 1314, 1327, 1334, 1336, 1340, 1350, 1355, 1360, 1373, 1375, 1384, 1394, 1399, 1401, 1402, 1408, 1420, 1429, 1431, 1459, 1479, 1486, 1490, 1490, 1492, 1495, 1496, 1499, 1501, 1502, 1507, 1512, 1516, 1517, 1525, 1531, 1542, 1672, 2958, 3003, 3020, 3026, 3029, 3031, 3034, 3038, 3038, 3040, 3041, 3044, 3046, 3047, 3052, 3070, 3075, 3078, 3093, 3094, 3098, 3104, 3104, 3106, 3110, 3114, 3118, 3124, 3140, 3145, 3158, 3172, 3248, 3518, 3558, 3601, 3859
Zero-point energy: 350.2 kcal/mol
Entropy at 298.15 K (vibrations below 60 cm^-1 counted as 60): 679.6 J/(mol K)
Rotational constants (GHz): 0.362, 0.148, 0.138